**Computed geometry (gas phase, Å, at the energy minimum)**

21
C8H7N3O3
H -2.93 1.54 -1.54
N 0.54 -1.88 -0.34
O -1.48 2.59 -0.51
C -0.71 1.58 -0.05
N 1.70 -1.39 1.52
O 2.73 -3.97 1.43
C 1.42 -2.28 0.62
C -2.23 2.35 -1.69
C -0.63 0.33 -0.66
H -1.18 0.08 -1.55
H -1.57 2.12 -2.53
O 1.55 -4.31 -0.37
H 0.23 -2.47 -1.10
C 0.02 1.89 1.12
C 0.85 0.97 1.72
H 1.41 1.21 2.61
C 0.95 -0.30 1.13
C 0.22 -0.59 -0.03
N 1.95 -3.62 0.57
H -2.77 3.27 -1.89
H -0.10 2.88 1.53

Structure: COc1ccc2nc([N+](=O)[O-])[nH]c2c1

36
C16H13ClF3NO2
C 0.12 -2.20 0.36
H -1.63 5.80 -0.03
H -1.26 -2.16 2.00
O 0.37 3.88 0.52
F 2.08 2.06 1.93
Cl -1.73 4.24 3.31
C -0.62 3.45 1.05
H -0.94 -2.64 -2.83
H 2.78 -3.77 -1.03
O -2.03 1.53 1.42
N -1.99 0.15 1.59
F 2.02 1.08 0.02
H 2.44 -4.36 -3.27
C -0.78 1.99 1.28
H -2.71 3.91 1.22
C -1.60 5.77 1.06
H -0.07 -3.30 -4.69
H 2.03 -2.82 1.11
H -2.41 6.38 1.45
H -1.68 -1.70 -0.69
C -0.73 -0.19 1.56
H 1.33 -4.26 -5.40
F 2.13 -0.09 1.82
C 0.88 -3.80 -4.54
C -1.76 4.34 1.52
C 1.80 -3.31 -0.96
C 0.99 -3.27 -2.09
C -0.37 -1.63 1.68
C -0.70 -2.15 -0.77
C 1.38 -2.78 0.25
C 1.59 1.01 1.28
C 1.48 -3.85 -3.35
H 0.40 -1.76 2.44
C -0.28 -2.68 -1.97
C 0.10 0.96 1.36
H -0.65 6.18 1.39

Structure: C=Cc1ccc(Cc2noc(C(=O)[C@H](C)Cl)c2C(F)(F)F)cc1

19
C5H9NO3S
H 3.67 -0.38 0.18
N 0.08 -0.15 0.17
O 1.50 -0.60 2.11
C -2.05 0.81 0.19
O 1.54 -2.21 0.23
H -0.71 0.69 1.94
O 0.40 -0.40 -2.10
H 2.55 0.01 -1.17
H -1.44 -0.85 1.47
H 2.66 1.10 0.26
H -2.34 -0.74 -1.32
C 2.72 0.08 -0.10
H -1.82 1.87 0.17
C -0.32 -0.16 -1.16
C -1.79 0.20 -1.19
S 1.48 -0.87 0.71
H -3.07 0.68 0.53
C -1.04 0.09 1.09
H -2.01 0.84 -2.03

Structure: CS(=O)(=O)N1CCCC1=O

31
C11H16O4
H -0.47 1.09 -3.11
C -1.03 0.57 4.00
O 0.38 -1.33 -2.91
H -1.47 -0.66 -1.47
H 2.53 -1.92 -3.28
O 2.58 -1.32 -2.53
H -1.65 1.44 3.78
C 0.22 -1.72 0.50
C 1.28 -0.02 -1.06
H -0.33 3.52 -3.17
H 0.08 3.55 -1.36
C -0.15 2.98 -2.25
H 2.14 0.65 -1.15
H -2.09 0.66 -0.47
H -1.90 -1.50 0.78
H 2.34 -1.48 0.13
H 1.61 -0.17 1.05
C -0.23 1.65 -2.21
C -1.20 -0.47 2.94
C -1.03 -0.87 0.60
H 0.35 -2.28 1.42
H 0.01 0.90 4.03
C 1.32 -0.93 -2.26
O -0.92 0.04 1.72
C -1.24 -0.01 -0.63
C 1.45 -0.86 0.22
H -1.31 0.15 4.96
H 0.07 -2.44 -0.30
H 0.17 1.53 -0.14
C -0.00 0.84 -0.97
O -1.53 -1.61 3.12

Structure: C=C[C@H]1C[C@H](OC(C)=O)CC[C@H]1C(=O)O

31
C11H16O4
C -0.27 -0.52 -4.01
C -1.26 -1.38 2.89
H 1.04 0.75 1.43
H -1.28 2.11 -0.03
H -0.83 -3.42 3.36
C 1.91 1.49 -1.08
O 2.37 2.76 -1.10
C -0.65 -0.40 0.83
H 0.22 2.91 0.42
H 0.19 -0.90 -4.91
H 0.08 -2.24 4.30
O -0.42 -1.40 1.83
O 2.64 0.54 -0.97
C -0.05 -0.93 -0.46
H 3.33 2.69 -1.00
H -1.31 -0.22 -4.07
C 0.41 -0.42 -2.87
H -1.73 -0.27 0.72
C -0.21 1.95 0.13
C -0.18 0.10 -1.59
C 0.40 1.47 -1.19
H 0.15 2.19 -1.97
H 1.45 -0.73 -2.83
H -0.55 -1.85 -0.75
C -0.90 -2.46 3.87
C -0.02 0.92 1.24
H -0.48 1.27 2.16
H -1.24 0.27 -1.76
O -2.16 -0.60 3.02
H -1.65 -2.50 4.65
H 1.01 -1.16 -0.29

Structure: C=C[C@H]1C[C@@H](OC(C)=O)CC[C@H]1C(=O)O

49
C17H25NO4S2
C 3.38 -0.04 0.26
H 3.59 -1.81 1.51
H 0.49 2.24 2.15
H 1.59 -3.85 0.87
C -0.90 1.05 -3.12
C 1.13 -2.95 1.29
C -0.80 -1.02 -0.86
H -1.86 2.75 0.71
H 1.14 1.97 3.80
H -0.04 2.55 -4.39
H -3.65 3.64 -2.77
H -2.74 1.20 0.61
H 1.40 -1.93 -0.52
H 3.84 0.44 1.13
H 0.03 -0.96 -1.57
O -0.11 -0.37 3.22
C -1.82 1.68 0.93
C -2.07 -0.61 -1.61
H -0.09 0.35 -3.28
C -0.87 2.28 -3.75
H -1.11 -0.55 1.21
S -1.06 -2.81 -0.47
O 2.35 -0.55 3.13
C -0.39 -3.07 1.20
C -2.99 1.68 -2.18
O -0.69 1.18 0.22
C 1.66 -1.75 0.53
H 4.03 0.15 -0.59
N -1.83 3.21 -3.63
H -1.69 1.53 2.01
H -3.23 -1.51 -0.38
C 1.98 0.53 0.02
C 1.27 1.77 2.74
H -3.86 1.48 -1.57
H 2.26 2.08 2.41
H 1.42 -2.90 2.34
C -2.87 2.89 -2.86
H 1.70 0.42 -1.03
O -3.20 -0.63 -0.77
S 1.13 0.01 2.60
C 3.18 -1.54 0.55
H -2.20 -1.35 -2.41
C 1.02 -0.37 0.82
C -0.47 -0.21 0.40
C -1.98 0.74 -2.29
H 3.65 -2.17 -0.21
H -0.87 -2.40 1.90
H -0.72 -4.08 1.44
H 1.87 1.59 0.25

Structure: CO[C@H]1[C@H]([C@@H](O)c2ccncc2)SCC[C@@H]2CCC[C@]21S(C)(=O)=O